**Computed enthalpies of isomers (isolated molecules, 298.15 K)**

C15H23N5 (±1.3 kJ/mol):

isomer	relative enthalpy (kJ/mol)
C(=N/[C@@H]1C[C@@H]2CCCC[C@H]2CN1)/[C@H]1CCc2[nH]nnc21	8
C(=N/[C@@H]1C[C@H]2CCCC[C@@H]2CN1)/[C@@H]1CCc2[nH]nnc21	0
C(=N\[C@@H]1C[C@@H]2CCCC[C@@H]2CN1)/[C@H]1CCc2[nH]nnc21	18
C(=N/[C@@H]1C[C@@H]2CCCC[C@@H]2CN1)/[C@@H]1CCc2[nH]nnc21	35

C22H31NO (±1.4 kJ/mol):

isomer	relative enthalpy (kJ/mol)
C[C@@H](/C(=N/O)c1ccccc1)[C@@H]1CC[C@@H]2[C@@H](CC[C@H]3CCC[C@H]32)C1	2
C[C@@H](/C(=N/O)c1ccccc1)[C@H]1CC[C@@H]2[C@@H](CC[C@@H]3CCC[C@@H]32)C1	34
C[C@@H](/C(=N\O)c1ccccc1)[C@@H]1CC[C@@H]2[C@@H](CC[C@@H]3CCC[C@@H]32)C1	27
C[C@@H](/C(=N/O)c1ccccc1)[C@H]1CC[C@@H]2[C@H](CC[C@H]3CCC[C@H]32)C1	0

C11H13ClO3 (±3 kJ/mol):

isomer	relative enthalpy (kJ/mol)
CC(=O)O[C@@H](CCl)COc1ccccc1	45
CC(=O)COCOCc1ccc(Cl)cc1	129
O=C(O)CCC[C@@H](Cl)Oc1ccccc1	0
O=C(CCO)C[C@@H](O)c1ccc(Cl)cc1	61

C14H15Cl2FN4O2S (±1.4 kJ/mol):

isomer	relative enthalpy (kJ/mol)
O=C(Nc1cc[nH]n1)Nc1sc2c(c1F)C[C@@H](Cl)[C@H](Cl)[C@@H]2CCO	0
O=C(Nc1cc[nH]n1)Nc1sc2c(c1F)C[C@@H](Cl)[C@@H](Cl)[C@H]2CCO	1
O=C(Nc1cc[nH]n1)Nc1sc2c(c1F)C[C@@H](Cl)[C@@H](Cl)[C@@H]2CCO	0
O=C(Nc1cc[nH]n1)Nc1sc2c(c1F)C[C@@H](Cl)[C@H](Cl)[C@H]2CCO	3